Calculated geometry and vibrations (isolated molecules, Å, at the energy minimum)

**O=S(=O)(c1ccccc1B(O)O)c1cccc2ccccc12, C16H13BO4S**

35
O=S(=O)(c1ccccc1B(O)O)c1cccc2ccccc12
H -2.282 2.354 -0.097
H 2.109 -1.158 -4.181
H 3.848 1.682 -4.009
C -3.007 1.471 1.749
C 1.399 -1.129 -3.367
C -0.474 0.198 1.844
H 1.531 -0.306 1.193
C -0.305 -2.213 -2.059
H -0.928 -3.070 -1.847
H 0.266 -2.228 4.801
H -1.908 -1.067 4.684
C 0.770 -0.478 1.938
O 3.383 0.906 -3.689
O 1.592 1.718 0.026
C -1.156 -0.910 3.921
C -1.449 -0.026 2.854
C -2.704 0.629 2.784
B 2.205 1.259 -3.099
S 0.291 1.475 -0.525
C 1.018 -1.332 2.983
H -3.424 0.447 3.571
C 0.051 -1.553 3.985
H -1.111 -1.051 -0.448
H -3.965 1.967 1.703
H 1.971 -1.838 3.039
H 0.706 -3.129 -3.713
H 1.033 2.763 -2.622
C 1.307 0.045 -2.611
O -0.319 2.518 -1.317
C -2.060 1.694 0.728
C -0.412 -1.072 -1.271
C -0.832 1.081 0.779
O 1.862 2.566 -3.078
C 0.608 -2.243 -3.102
C 0.387 0.030 -1.547

Vibrational wavenumbers, cm⁻¹: 28, 38, 49, 82, 107, 128, 134, 163, 175, 188, 227, 255, 277, 294, 328, 336, 374, 388, 418, 437, 469, 479, 515, 524, 529, 545, 559, 572, 586, 606, 642, 665, 677, 701, 742, 748, 760, 769, 774, 786, 804, 819, 845, 882, 902, 955, 979, 980, 993, 1001, 1006, 1014, 1031, 1045, 1057, 1073, 1086, 1117, 1131, 1163, 1164, 1164, 1182, 1184, 1189, 1224, 1237, 1285, 1292, 1309, 1340, 1374, 1378, 1402, 1421, 1436, 1471, 1474, 1494, 1503, 1548, 1607, 1617, 1636, 1638, 1670, 3179, 3182, 3187, 3193, 3198, 3205, 3207, 3207, 3214, 3218, 3228, 3713, 3853
Zero-point energy: 7.190 eV
Entropy at 298.15 K (vibrations below 60 cm^-1 counted as 60): 565.1 J/(mol K)
Rotational constants (GHz): 0.492, 0.192, 0.173

**NNc1nnc(C(N)=O)c(N(N)C(N)(F)F)n1, C5H9F2N9O**

26
NNc1nnc(C(N)=O)c(N(N)C(N)(F)F)n1
C 0.071 0.127 1.075
H 0.489 0.198 -3.138
O 1.373 2.135 1.200
C -0.550 -2.231 0.158
C -0.041 2.067 -1.386
H 1.872 0.964 -2.698
N 0.202 1.501 3.026
H -0.796 -4.772 1.185
N -0.790 -3.483 -0.294
N -1.441 -4.458 0.470
N -0.123 -1.351 -0.763
H -0.287 0.740 3.465
F -0.797 2.075 -2.521
N -0.772 -1.990 1.456
H 1.426 3.119 -0.613
C 0.165 -0.149 -0.320
H 0.461 3.975 -1.679
N 1.189 0.276 -2.409
N 0.904 3.089 -1.482
H -0.819 -3.609 -1.290
N -0.419 -0.788 1.892
H -2.209 -4.017 0.964
C 0.610 1.355 1.750
N 0.598 0.789 -1.239
H 0.638 2.219 3.573
F -0.951 2.218 -0.382

Vibrational wavenumbers, cm⁻¹: 40, 69, 84, 102, 103, 140, 156, 170, 189, 233, 236, 278, 283, 314, 322, 348, 365, 396, 400, 430, 480, 495, 501, 540, 559, 586, 604, 632, 645, 687, 705, 735, 769, 791, 834, 864, 871, 957, 981, 1012, 1087, 1105, 1131, 1155, 1171, 1232, 1264, 1312, 1321, 1344, 1364, 1381, 1387, 1436, 1472, 1557, 1577, 1589, 1605, 1648, 1695, 1712, 1753, 3476, 3478, 3508, 3551, 3573, 3588, 3618, 3656, 3733
Zero-point energy: 5.169 eV
Entropy at 298.15 K (vibrations below 60 cm^-1 counted as 60): 529.3 J/(mol K)
Rotational constants (GHz): 0.732, 0.365, 0.273

**N#C[C@@]1(C(=O)C2CCCC2)OCCc2ccccc21, C16H17NO2**

36
N#C[C@@]1(C(=O)C2CCCC2)OCCc2ccccc21
H 1.027 -4.062 0.105
H 0.346 1.103 -2.311
H -0.789 -4.251 -1.336
C 0.901 -1.932 0.243
O 1.545 0.405 1.529
C -0.206 1.865 2.255
H -0.142 -3.062 -2.451
H -0.756 1.069 2.762
H -0.424 2.797 2.778
H 1.485 -1.966 1.162
C -0.333 -3.264 -1.400
H -1.735 2.301 -2.888
C 2.566 1.403 -0.348
C -0.648 1.966 0.820
C -1.254 -2.183 -0.793
C 1.399 0.636 0.150
H -2.416 3.086 1.267
N 3.477 2.030 -0.684
H 1.869 2.405 1.957
H -0.853 -2.550 1.307
H 1.598 1.311 3.325
C -1.821 2.640 0.480
C 0.977 -3.217 -0.582
H -1.280 -1.304 -1.439
C 1.273 1.561 2.319
C -0.606 -1.812 0.541
H -3.132 3.284 -1.087
C -0.270 1.530 -1.532
O 1.694 -0.801 -1.723
H -0.906 -0.834 0.911
H -2.281 -2.523 -0.671
C -2.221 2.755 -0.843
C 1.376 -0.746 -0.560
H 1.861 -3.243 -1.215
C -1.439 2.204 -1.853
C 0.117 1.397 -0.198

Vibrational wavenumbers, cm⁻¹: 37, 43, 60, 70, 85, 122, 143, 144, 170, 185, 246, 282, 319, 328, 340, 368, 417, 432, 449, 460, 507, 540, 573, 603, 615, 621, 680, 698, 742, 768, 772, 798, 811, 858, 868, 893, 903, 909, 921, 953, 959, 976, 990, 999, 1008, 1034, 1054, 1061, 1071, 1090, 1106, 1140, 1154, 1170, 1179, 1182, 1190, 1213, 1220, 1232, 1245, 1254, 1289, 1290, 1315, 1316, 1317, 1332, 1353, 1354, 1382, 1391, 1410, 1475, 1484, 1488, 1498, 1500, 1516, 1522, 1529, 1629, 1652, 1772, 2282, 3026, 3036, 3048, 3053, 3061, 3072, 3088, 3098, 3102, 3116, 3120, 3131, 3132, 3173, 3190, 3199, 3211
Zero-point energy: 8.134 eV
Entropy at 298.15 K (vibrations below 60 cm^-1 counted as 60): 540.1 J/(mol K)
Rotational constants (GHz): 0.532, 0.360, 0.310